# Calculated geometry of CO[C@@H]1CCN(C(F)(F)F)C[C@@H](C(=O)O)[C@H](Cl)C1, C10H15ClF3NO3 (gas phase, Å, at the energy minimum)

33
CO[C@@H]1CCN(C(F)(F)F)C[C@@H](C(=O)O)[C@H](Cl)C1
C -2.5069 -2.4205 -1.4995
O -1.2701 -2.0155 -2.0432
C -0.6486 -0.9863 -1.2911
C 0.4167 -0.3901 -2.1958
C 0.8629 1.0030 -1.7874
N 1.3364 1.0616 -0.3983
C 2.5730 1.6843 -0.2370
F 2.5818 3.0005 -0.5634
F 2.9716 1.6180 1.0345
F 3.5030 1.1116 -1.0015
C 0.3463 1.4426 0.6091
C 0.1884 0.3927 1.7211
C -0.5448 1.0712 2.8558
O -1.7155 1.3521 2.8300
O 0.2670 1.3880 3.8759
C -0.6011 -0.8371 1.2865
Cl -0.5783 -1.9910 2.6715
C -0.0926 -1.5453 0.0379
H -3.2036 -1.5778 -1.4490
H -2.4001 -2.8453 -0.4973
H -2.9108 -3.1814 -2.1603
H -1.4106 -0.2198 -1.0801
H 1.2763 -1.0611 -2.2297
H 0.0020 -0.3324 -3.2027
H 0.0426 1.7143 -1.9171
H 1.6673 1.3245 -2.4446
H -0.6136 1.5981 0.1185
H 0.6201 2.3975 1.0629
H 1.1773 0.0920 2.0617
H -0.2781 1.8425 4.5316
H -1.6496 -0.5626 1.1735
H -0.4050 -2.5860 0.0972
H 0.9964 -1.5423 0.0305

Rotational constants (GHz): 0.400, 0.325, 0.212